**Conformers, computed (gas phase, atoms numbered as in the SMILES, hydrogens last, ±0.1 kcal/mol)**

O=Cc1cc(-c2ccc(F)cc2)no1:

conformer: shape | ΔE (kcal/mol)
- 1: O1-C2-C3-C4 0°; C4-C5-C6-C7 180° | 0.00
- 2: O1-C2-C3-C4 179°; C4-C5-C6-C7 0° | 1.51

CSc1cc2cccc(OC(C)=O)c2[nH]1:

- 1: C1-S2-C3-C4 100°; C8-C9-O10-C11 -137°; C9-O10-C11-C12 177°; hydrogen bond N15-H···O13 2.16 Å | 0.00
- 2: C1-S2-C3-C4 9°; C8-C9-O10-C11 -138°; C9-O10-C11-C12 177°; hydrogen bond N15-H···O13 2.07 Å | 0.05
- 3: C1-S2-C3-C4 95°; C8-C9-O10-C11 55°; C9-O10-C11-C12 179° | 1.37
- 4: C1-S2-C3-C4 0°; C8-C9-O10-C11 -178°; C9-O10-C11-C12 179°; hydrogen bond N15-H···O13 1.86 Å | 1.68
- 5: C1-S2-C3-C4 2°; C8-C9-O10-C11 -53°; C9-O10-C11-C12 -180° | 1.75